## Calculated conformers of O=C(C[C@@H]1CNCS1)[C@@]12CCCCC[C@@H]1CCCC2 (isolated molecules, atoms numbered as in the SMILES, hydrogens last, machine-learned potential, ±0.1 kcal/mol)

| conformer | shape | relative energy (kcal/mol) |
| --- | --- | --- |
| 1 | O1-C2-C3-C4 27°; C2-C3-C4-C5 180°; O1-C2-C9-C10 -101°; C2 on C9 axial; C10 on C9 equatorial; C14 on C15 axial | 0.00 |
| 2 | O1-C2-C3-C4 -38°; C2-C3-C4-C5 61°; O1-C2-C9-C10 -116°; C2 on C9 axial; C10 on C9 equatorial; C14 on C15 axial; hydrogen bond N6-H···O1 2.08 Å | 0.79 |
| 3 | O1-C2-C3-C4 73°; C2-C3-C4-C5 -63°; O1-C2-C9-C10 -98°; C2 on C9 axial; C10 on C9 equatorial; C14 on C15 axial | 2.36 |
| 4 | O1-C2-C3-C4 5°; C2-C3-C4-C5 -176°; O1-C2-C9-C10 -152°; C2 on C9 equatorial; C10 on C9 axial; C14 on C15 equatorial | 2.60 |